## Enthalpies of homolysis (computed, gas phase, 298.15 K, some bonds left out, machine-learned potential, ±2 kJ/mol)

### COOC1CCCC(Br)C1

| bond | radicals formed | enthalpy of homolysis (kJ/mol) |
| --- | --- | --- |
| O-O | methoxy radical, C[O] + [O]C1CCCC(Br)C1 | 165 |
| C-O | methyl radical, [CH3] + [O]OC1CCCC(Br)C1 | 279 |
| C-O | CO[O] + BrC1C[CH]CCC1 | 293 |
| C-Br | COOC1C[CH]CCC1 + bromine atom, [Br] | 299 |
| C-H | COOC1CC[CH]C(Br)C1 + hydrogen atom, [H] | 404 |
| C-H | COOC1CCC[C](Br)C1 + hydrogen atom, [H] | 408 |
| C-H | COOC1[CH]C(Br)CCC1 + hydrogen atom, [H] | 413 |
| C-H | COOC1C[CH]CC(Br)C1 + hydrogen atom, [H] | 415 |
| C-H | COOC1[CH]CCC(Br)C1 + hydrogen atom, [H] | 417 |

### CC(C)(C)CNC(=O)NCc1ccccc1

| bond | radicals formed | enthalpy of homolysis (kJ/mol) |
| --- | --- | --- |
| C-N | CC(C)(C)CNC([NH])=O + benzyl radical, [CH2]c1ccccc1 | 330 |
| C-C | tert-butyl radical, C[C](C)C + [CH2]NC(=O)NCc1ccccc1 | 347 |
| C-H | CC(C)(C)CNC(=O)N[CH]c1ccccc1 + hydrogen atom, [H] | 355 |
| C-C | methyl radical, [CH3] + C[C](C)CNC(=O)NCc1ccccc1 | 371 |
| C-N | [CH2]C(C)(C)C + [NH]C(=O)NCc1ccccc1 | 389 |
| C-N | CC(C)(C)C[NH] + O=[C]NCc1ccccc1 | 397 |
| C-N | CC(C)(C)CN[C]=O + [NH]Cc1ccccc1 | 398 |
| C-H | CC(C)(C)[CH]NC(=O)NCc1ccccc1 + hydrogen atom, [H] | 398 |
| C-C | [CH2]NC(=O)NCC(C)(C)C + phenyl radical, [c]1ccccc1 | 407 |
| N-H | CC(C)(C)CNC(=O)[N]Cc1ccccc1 + hydrogen atom, [H] | 425 |
| C-H | [CH2]C(C)(C)CNC(=O)NCc1ccccc1 + hydrogen atom, [H] | 426 |
| N-H | CC(C)(C)C[N]C(=O)NCc1ccccc1 + hydrogen atom, [H] | 430 |
| C-H | CC(C)(C)CNC(=O)NCc1c[c]ccc1 + hydrogen atom, [H] | 472 |
| C-H | CC(C)(C)CNC(=O)NCc1cc[c]cc1 + hydrogen atom, [H] | 473 |
| C-H | CC(C)(C)CNC(=O)NCc1[c]cccc1 + hydrogen atom, [H] | 474 |

### OCC=CCOO

| bond | radicals formed | enthalpy of homolysis (kJ/mol) |
| --- | --- | --- |
| O-O | [O]CC=CCO + hydroxyl radical, [OH] | 187 |
| C-O | [CH2]C=CCO + [O]O | 231 |
| C-O | hydroxyl radical, [OH] + [CH2]C=CCOO | 331 |
| C-H | O[CH]C=CCOO + hydrogen atom, [H] | 335 |
| O-H | [O]OCC=CCO + hydrogen atom, [H] | 360 |
| C-C | [CH2]O + [CH]=CCOO | 411 |
| O-H | [O]CC=CCOO + hydrogen atom, [H] | 444 |
| C-H | OC[C]=CCOO + hydrogen atom, [H] | 450 |
| C-H | OCC=[C]COO + hydrogen atom, [H] | 450 |

### CC(C)n1ncc(C(=O)O)n1

| bond | radicals formed | enthalpy of homolysis (kJ/mol) |
| --- | --- | --- |
| C-C | methyl radical, [CH3] + C[CH]n1ncc(C(=O)O)n1 | 349 |
| C-H | [CH2]C(C)n1ncc(C(=O)O)n1 + hydrogen atom, [H] | 434 |
| C-N | isopropyl radical, C[CH]C + O=C(O)C1=N[N]N=C1 | 434 |
| C-O | CC(C)n1ncc([C]=O)n1 + hydroxyl radical, [OH] | 457 |
| O-H | CC(C)n1ncc(C([O])=O)n1 + hydrogen atom, [H] | 461 |
| C-C | CC(C)n1n[c]cn1 + O=[C]O | 467 |
| C-H | CC(C)n1n[c]c(C(=O)O)n1 + hydrogen atom, [H] | 505 |

### C#Cc1cccc(C(=O)NCCN)c1

| bond | radicals formed | enthalpy of homolysis (kJ/mol) |
| --- | --- | --- |
| C-C | C#Cc1cccc(C(=O)N[CH2])c1 + [CH2]N | 326 |
| C-N | C#Cc1cccc(C(=O)NC[CH2])c1 + amino radical, [NH2] | 369 |
| C-H | C#Cc1cccc(C(=O)N[CH]CN)c1 + hydrogen atom, [H] | 384 |
| C-H | C#Cc1cccc(C(=O)NC[CH]N)c1 + hydrogen atom, [H] | 385 |
| C-N | C#Cc1cccc(C([NH])=O)c1 + [CH2]CN | 407 |
| C-N | C#Cc1cccc([C]=O)c1 + [NH]CCN | 408 |
| C-C | C#Cc1c[c]ccc1 + NCCN[C]=O | 424 |
| N-H | C#Cc1cccc(C(=O)NCC[NH])c1 + hydrogen atom, [H] | 426 |
| N-H | C#Cc1cccc(C(=O)[N]CCN)c1 + hydrogen atom, [H] | 447 |
| C-H | C#Cc1cc[c]c(C(=O)NCCN)c1 + hydrogen atom, [H] | 467 |
| C-H | C#Cc1[c]c(C(=O)NCCN)ccc1 + hydrogen atom, [H] | 470 |
| C-H | C#Cc1c[c]cc(C(=O)NCCN)c1 + hydrogen atom, [H] | 472 |
| C-H | C#Cc1[c]ccc(C(=O)NCCN)c1 + hydrogen atom, [H] | 477 |
| C-H | [C]#Cc1cccc(C(=O)NCCN)c1 + hydrogen atom, [H] | 547 |
| C-C | [C]#C + NCCNC(=O)c1c[c]ccc1 | 584 |

### CN(C)CNS(=O)(=O)CO

| bond | radicals formed | enthalpy of homolysis (kJ/mol) |
| --- | --- | --- |
| C-S | CN(C)CN[S](=O)=O + [CH2]O | 308 |
| N-S | CN(C)C[NH] + O=[S](=O)CO | 325 |
| C-N | methyl radical, [CH3] + C[N]CNS(=O)(=O)CO | 336 |
| C-N | C[N]C + [CH2]NS(=O)(=O)CO | 336 |
| C-N | [CH2]N(C)C + [NH]S(=O)(=O)CO | 366 |
| C-H | CN(C)CNS(=O)(=O)[CH]O + hydrogen atom, [H] | 384 |
| C-H | CN(C)[CH]NS(=O)(=O)CO + hydrogen atom, [H] | 393 |
| C-H | [CH2]N(C)CNS(=O)(=O)CO + hydrogen atom, [H] | 399 |
| C-O | [CH2]S(=O)(=O)NCN(C)C + hydroxyl radical, [OH] | 414 |
| N-H | CN(C)C[N]S(=O)(=O)CO + hydrogen atom, [H] | 437 |
| O-H | CN(C)CNS(=O)(=O)C[O] + hydrogen atom, [H] | 455 |